## Tautomers, computed (isolated molecules, 298.15 K, ±1.4 kJ/mol)

tautomer A	tautomer B	ΔH (A to B) (kJ/mol)	ΔG (A to B) (kJ/mol)
C#CC(CF)N=O	C#CC(CF)=NO	-71.8	-70.1